Computed isomers (isolated molecules, 298.15 K):

**C12H10F3NO2 (±0.3 kcal/mol)**

{"isomer": "CC#C[C@H]1C[C@H]1C(=O)Oc1[nH]ccc1C(F)(F)F", "delta_h_relative_to_the_lowest_isomer_listed_kcal_per_mol": 0.8}
{"isomer": "CC#C[C@H]1C[C@@H]1C(=O)Oc1[nH]ccc1C(F)(F)F", "delta_h_relative_to_the_lowest_isomer_listed_kcal_per_mol": 0.0}

**C6H11NO2S (±0.2 kcal/mol)**

{"isomer": "C[S@](=O)[C@H]1CC[C@H](N)C1=O", "delta_h_relative_to_the_lowest_isomer_listed_kcal_per_mol": 1.2}
{"isomer": "C[S@](=O)[C@H]1CC[C@@H](N)C1=O", "delta_h_relative_to_the_lowest_isomer_listed_kcal_per_mol": 0.7}
{"isomer": "C[S@](=O)[C@@H]1CC[C@@H](N)C1=O", "delta_h_relative_to_the_lowest_isomer_listed_kcal_per_mol": 0.4}
{"isomer": "C[S@](=O)[C@@H]1CC[C@H](N)C1=O", "delta_h_relative_to_the_lowest_isomer_listed_kcal_per_mol": 0.0}

**C9H11NOS (±0.2 kcal/mol)**

{"isomer": "C[S@](=O)/C=C\\c1ccc(N)cc1", "delta_h_relative_to_the_lowest_isomer_listed_kcal_per_mol": 3.9}
{"isomer": "C[S@](=O)/C=C/c1ccc(N)cc1", "delta_h_relative_to_the_lowest_isomer_listed_kcal_per_mol": 0.0}

**C12H14OS (±0.2 kcal/mol)**

{"isomer": "C=CC[C@H](C=C)O/C=C/c1cccs1", "delta_h_relative_to_the_lowest_isomer_listed_kcal_per_mol": 1.4}
{"isomer": "C=CC[C@H](C=C)O/C=C\\c1cccs1", "delta_h_relative_to_the_lowest_isomer_listed_kcal_per_mol": 0.0}

**C12H11NO5 (±0.3 kcal/mol)**

{"isomer": "C=C[C@H](O/C=C/c1ccc([N+](=O)[O-])cc1)C(=O)O", "delta_h_relative_to_the_lowest_isomer_listed_kcal_per_mol": 0.5}
{"isomer": "C=C[C@H](O/C=C\\c1ccc([N+](=O)[O-])cc1)C(=O)O", "delta_h_relative_to_the_lowest_isomer_listed_kcal_per_mol": 0.0}

**C6H14O3Si (±0.5 kcal/mol)**

{"isomer": "COC([SiH3])(CC(C)=O)OC", "delta_h_relative_to_the_lowest_isomer_listed_kcal_per_mol": 71.3}
{"isomer": "COC[SiH2]OCCC(C)=O", "delta_h_relative_to_the_lowest_isomer_listed_kcal_per_mol": 36.5}
{"isomer": "C[Si](C)(C)[C@H](O)[C@@H](O)C=O", "delta_h_relative_to_the_lowest_isomer_listed_kcal_per_mol": 28.6}
{"isomer": "CC(=O)CCO[SiH2]CCO", "delta_h_relative_to_the_lowest_isomer_listed_kcal_per_mol": 21.5}
{"isomer": "COC(=O)CO[SiH2]C(C)C", "delta_h_relative_to_the_lowest_isomer_listed_kcal_per_mol": 17.6}
{"isomer": "C[Si](C)(C)CC(O)(O)C=O", "delta_h_relative_to_the_lowest_isomer_listed_kcal_per_mol": 17.4}
{"isomer": "COC(=O)OC[Si](C)(C)C", "delta_h_relative_to_the_lowest_isomer_listed_kcal_per_mol": 13.9}
{"isomer": "CC(C)(C)CO[SiH2]C(=O)O", "delta_h_relative_to_the_lowest_isomer_listed_kcal_per_mol": 7.7}
{"isomer": "CC(C)(C)[SiH2]OCC(=O)O", "delta_h_relative_to_the_lowest_isomer_listed_kcal_per_mol": 6.6}
{"isomer": "C[Si](C)(C)[C@H](O)CC(=O)O", "delta_h_relative_to_the_lowest_isomer_listed_kcal_per_mol": 4.9}
{"isomer": "C[Si](C)(C)CC(=O)OCO", "delta_h_relative_to_the_lowest_isomer_listed_kcal_per_mol": 3.2}
{"isomer": "C[Si](C)(C)[C@H](CO)C(=O)O", "delta_h_relative_to_the_lowest_isomer_listed_kcal_per_mol": 0.0}

**C11H14O3 (±0.6 kcal/mol)**

{"isomer": "CCC(=O)Cc1cccc(OC)c1O", "delta_h_relative_to_the_lowest_isomer_listed_kcal_per_mol": 17.0}
{"isomer": "CCOc1c(C)cc(C(C)=O)cc1O", "delta_h_relative_to_the_lowest_isomer_listed_kcal_per_mol": 12.4}
{"isomer": "CCOc1ccc(C(=O)OC)cc1C", "delta_h_relative_to_the_lowest_isomer_listed_kcal_per_mol": 6.6}
{"isomer": "CC(=O)Oc1cccc(C(C)C)c1O", "delta_h_relative_to_the_lowest_isomer_listed_kcal_per_mol": 0.0}

**C16H26N2S (±0.3 kcal/mol)**

{"isomer": "C#C[C@H]1C[C@@H]2NCCC[C@@H]2C[C@H]2CNCSCC[C@H]21", "delta_h_relative_to_the_lowest_isomer_listed_kcal_per_mol": 5.0}
{"isomer": "C#C[C@H]1C[C@H]2NCCC[C@H]2C[C@@H]2CNCSCC[C@H]21", "delta_h_relative_to_the_lowest_isomer_listed_kcal_per_mol": 4.3}
{"isomer": "C#C[C@H]1C[C@H]2NCCC[C@H]2C[C@@H]2CNCSCC[C@@H]21", "delta_h_relative_to_the_lowest_isomer_listed_kcal_per_mol": 1.9}
{"isomer": "C#C[C@H]1C[C@H]2NCCC[C@@H]2C[C@@H]2CNCSCC[C@H]21", "delta_h_relative_to_the_lowest_isomer_listed_kcal_per_mol": 0.0}